## Reaction enthalpies from bond strengths (calculated, gas phase, 298.15 K, bond dissociation enthalpies in kcal/mol, ±0.5 kcal/mol)

CSCC(C)(C)Cl + hydrogen chloride, Cl -> CC(C)(Cl)Cl + dimethyl sulfide, CSC: ΔH 8.9 kcal/mol
  broken: C-C in CSCC(C)(C)Cl 79.1, Cl-H in hydrogen chloride, Cl 103.0
  formed: C-Cl in CC(C)(Cl)Cl 79.7, C-H in dimethyl sulfide, CSC 93.5

CSCC(C)(C)O + hydrogen sulfide, S -> CSCC(C)(C)S + water, O: ΔH -3.8 kcal/mol
  broken: C-O in CSCC(C)(C)O 95.7, S-H in hydrogen sulfide, S 90.9
  formed: C-S in CSCC(C)(C)S 71.8, O-H in water, O 118.6

C#CC(C)CC + hydrogen fluoride, F -> CCC(C)F + acetylene, C#C: ΔH 11.4 kcal/mol
  broken: C-C in C#CC(C)CC 123.8, F-H in hydrogen fluoride, F 136.3
  formed: C-F in CCC(C)F 115.5, C-H in acetylene, C#C 133.2

C=CCC(C)CC + ammonia, N -> CCC(C)CN + ethylene, C=C: ΔH 11.8 kcal/mol
  broken: C-C in C=CCC(C)CC 100.5, N-H in ammonia, N 107.2
  formed: C-N in CCC(C)CN 85.4, C-H in ethylene, C=C 110.5

CC#CC(C)CC + hydrogen bromide, Br -> bromomethane, CBr + CC#CC(C)C: ΔH 5.4 kcal/mol
  broken: C-C in CC#CC(C)CC 91.0, Br-H in hydrogen bromide, Br 87.2
  formed: C-Br in bromomethane, CBr 70.2, C-H in CC#CC(C)C 102.6

CCC(C)C#N + bromine, BrBr -> bromomethane, CBr + CCC(Br)C#N: ΔH -0.5 kcal/mol
  broken: C-C in CCC(C)C#N 82.1, Br-Br in bromine, BrBr 46.0
  formed: C-Br in bromomethane, CBr 70.2, C-Br in CCC(Br)C#N 58.4